## Calculated reaction energies (gas phase, 298.15 K, from a machine-learned potential, ±3 kJ/mol)

reaction: type; reaction enthalpy (kJ/mol); ΔG (kJ/mol)
- CC(=CN(C)C)CO + O (water) → CC(CO)C(O)N(C)C: addition of water to the C=C bond; -54; -2
- CC(=O)CCS(=O)(=O)O + C (methane) → CC=O (acetaldehyde) + CCCS(=O)(=O)O: exchange of groups with methane; 54; 41
- CC(C)(CN)[N+](=O)[O-] + ClCl (chlorine) → CC(CN)(CCl)[N+](=O)[O-] + Cl (hydrogen chloride): chlorination of a saturated carbon; -112; -110